Conformers, calculated (isolated molecules, atoms numbered as in the SMILES, hydrogens last, machine-learned potential, ±0.4 kJ/mol)

C1CS[C@H]2CCS[C@H]3NCN[C@H]3[C@@H]2C1:

conformer	shape	relative energy (kJ/mol)
1	C5 on C4 equatorial; C12 on C13 equatorial	0.0
2	C5 on C4 equatorial; C12 on C13 equatorial	7.2
3	differs in other angles	8.6
4	C5 on C4 equatorial; C12 on C13 equatorial	17.5
5	differs in other angles	19.1

C1CS[C@H]2CCS[C@H]3NCN[C@@H]3[C@H]2C1:

conformer	shape	relative energy (kJ/mol)
1	C5 on C4 axial; C12 on C13 equatorial	0.0
2	C5 on C4 equatorial; C12 on C13 axial	3.6
3	C5 on C4 axial; C12 on C13 equatorial	4.2
4	C5 on C4 equatorial; C12 on C13 axial	10.8
5	differs in other angles	20.0

C1CS[C@H]2CCSC[C@H]2C1:

conformer	shape	relative energy (kJ/mol)
1	differs in other angles	0.0
2	differs in other angles	2.0
3	differs in other angles	10.6
4	differs in other angles	14.4
5	differs in other angles	24.5

C1CS[C@H]2CCSC[C@@H]2C1:

conformer	shape	relative energy (kJ/mol)
1	C5 on C4 equatorial; C8 on C9 equatorial; S3 on C4 equatorial; C10 on C9 equatorial	0.0
2	differs in other angles	21.8
3	differs in other angles	25.8

C1CS[C@H]2CCSCC[C@@H]2C1:

conformer	shape	relative energy (kJ/mol)
1	C5 on C4 equatorial; C9 on C10 equatorial	0.0
2	differs in other angles	9.6
3	differs in other angles	16.3
4	differs in other angles	17.2

C1CS[C@H]2CNCC[C@H]2C1:

conformer	shape	relative energy (kJ/mol)
1	C5 on C4 axial; C8 on C9 equatorial; S3 on C4 equatorial; C10 on C9 axial	0.0
2	differs in other angles	19.0
3	differs in other angles	21.8
4	differs in other angles	23.3